Isomers, computed (gas phase, 298.15 K)

C9H12N4O3S3 (±1.2 kJ/mol)

isomer	enthalpy above the lowest of these (kJ/mol)
NS(=O)(=O)c1n[nH]c(C(=O)[C@@H]2C[C@@H]3CCS[C@@H]3S2)n1	0
NS(=O)(=O)c1n[nH]c(C(=O)[C@@H]2C[C@H]3CCS[C@H]3S2)n1	3
NS(=O)(=O)c1n[nH]c(C(=O)[C@@H]2C[C@H]3CCS[C@@H]3S2)n1	33
NS(=O)(=O)c1n[nH]c(C(=O)[C@@H]2C[C@@H]3CCS[C@H]3S2)n1	33

C4H8N2O2 (±0.8 kJ/mol)

isomer	enthalpy above the lowest of these (kJ/mol)
CC(=O)N/C=[N+](/C)[O-]	0
CC(=O)N/C=[N+](\C)[O-]	50

C5H10O5S (±2 kJ/mol)

isomer	enthalpy above the lowest of these (kJ/mol)
CS(=O)(=O)[C@@H](O)CCC(=O)O	0
CCOC(=O)OCS(C)(=O)=O	58

C7H12O2S (±1.9 kJ/mol)

isomer	enthalpy above the lowest of these (kJ/mol)
CC(=O)[C@@H]1CC[C@H](O)SC1	0
C=C(C)C/C(O)=C/[S@@](C)=O	146
CS(=O)(=O)[C@@H]1C[C@H]2CC[C@H]21	183
C=CCO[C@@H](C=C)[S@@](C)=O	250